Computed bond dissociation enthalpy by substituent (isolated molecules, 298.15 K, ±0.5 kcal/mol)

{"substituent": "aminomethyl", "molecule": "NCN1C=CC=CC1", "product": "NCN1[CH]C=CC=C1 + [H]", "bond_dissociation_enthalpy_kcal_per_mol": 67.8}
{"substituent": "4-aminophenyl", "molecule": "Nc1ccc(N2C=CC=CC2)cc1", "product": "Nc1ccc(N2[CH]C=CC=C2)cc1 + [H]", "bond_dissociation_enthalpy_kcal_per_mol": 68.2}
{"substituent": "2-thienyl", "molecule": "C1=CCN(c2cccs2)C=C1", "product": "[CH]1C=CC=CN1c1cccs1 + [H]", "bond_dissociation_enthalpy_kcal_per_mol": 68.3}
{"substituent": "4-cyanophenyl", "molecule": "N#Cc1ccc(N2C=CC=CC2)cc1", "product": "N#Cc1ccc(N2[CH]C=CC=C2)cc1 + [H]", "bond_dissociation_enthalpy_kcal_per_mol": 68.7}
{"substituent": "methoxymethyl", "molecule": "COCN1C=CC=CC1", "product": "COCN1[CH]C=CC=C1 + [H]", "bond_dissociation_enthalpy_kcal_per_mol": 68.9}
{"substituent": "isopropenyl", "molecule": "C=C(C)N1C=CC=CC1", "product": "C=C(C)N1[CH]C=CC=C1 + [H]", "bond_dissociation_enthalpy_kcal_per_mol": 69.3}
{"substituent": "formyl", "molecule": "O=CN1C=CC=CC1", "product": "O=CN1[CH]C=CC=C1 + [H]", "bond_dissociation_enthalpy_kcal_per_mol": 69.3}
{"substituent": "phenoxy", "molecule": "C1=CCN(Oc2ccccc2)C=C1", "product": "[CH]1C=CC=CN1Oc1ccccc1 + [H]", "bond_dissociation_enthalpy_kcal_per_mol": 69.9}

{"substituent": "methoxy", "molecule": "COc1ccncc1C", "product": "COc1c[c]ncc1C + [H]", "bond_dissociation_enthalpy_kcal_per_mol": 107.1}
{"substituent": "benzyl", "molecule": "Cc1cnccc1Cc1ccccc1", "product": "Cc1cn[c]cc1Cc1ccccc1 + [H]", "bond_dissociation_enthalpy_kcal_per_mol": 107.4}
{"substituent": "hydroxy", "molecule": "Cc1cnccc1O", "product": "Cc1cn[c]cc1O + [H]", "bond_dissociation_enthalpy_kcal_per_mol": 107.4}
{"substituent": "acetyl", "molecule": "CC(=O)c1ccncc1C", "product": "CC(=O)c1c[c]ncc1C + [H]", "bond_dissociation_enthalpy_kcal_per_mol": 107.9}
{"substituent": "carboxy", "molecule": "Cc1cnccc1C(=O)O", "product": "Cc1cn[c]cc1C(=O)O + [H]", "bond_dissociation_enthalpy_kcal_per_mol": 108.2}
{"substituent": "trifluoromethyl", "molecule": "Cc1cnccc1C(F)(F)F", "product": "Cc1cn[c]cc1C(F)(F)F + [H]", "bond_dissociation_enthalpy_kcal_per_mol": 108.2}
{"substituent": "cyano", "molecule": "Cc1cnccc1C#N", "product": "Cc1cn[c]cc1C#N + [H]", "bond_dissociation_enthalpy_kcal_per_mol": 108.3}
{"substituent": "nitro", "molecule": "Cc1cnccc1[N+](=O)[O-]", "product": "Cc1cn[c]cc1[N+](=O)[O-] + [H]", "bond_dissociation_enthalpy_kcal_per_mol": 108.7}

{"substituent": "vinyl", "molecule": "C=CCC(N)CC(C)=O", "product": "C=C[CH]C(N)CC(C)=O + [H]", "bond_dissociation_enthalpy_kcal_per_mol": 86.1}
{"substituent": "ethynyl", "molecule": "C#CCC(N)CC(C)=O", "product": "C#C[CH]C(N)CC(C)=O + [H]", "bond_dissociation_enthalpy_kcal_per_mol": 90.0}
{"substituent": "acetamido", "molecule": "CC(=O)CC(N)CNC(C)=O", "product": "CC(=O)CC(N)[CH]NC(C)=O + [H]", "bond_dissociation_enthalpy_kcal_per_mol": 94.9}
{"substituent": "carboxy", "molecule": "CC(=O)CC(N)CC(=O)O", "product": "CC(=O)CC(N)[CH]C(=O)O + [H]", "bond_dissociation_enthalpy_kcal_per_mol": 96.6}
{"substituent": "bromo", "molecule": "CC(=O)CC(N)CBr", "product": "CC(=O)CC(N)[CH]Br + [H]", "bond_dissociation_enthalpy_kcal_per_mol": 99.4}
{"substituent": "hydroxymethyl", "molecule": "CC(=O)CC(N)CCO", "product": "CC(=O)CC(N)[CH]CO + [H]", "bond_dissociation_enthalpy_kcal_per_mol": 100.0}
{"substituent": "methylsulfonyl", "molecule": "CC(=O)CC(N)CS(C)(=O)=O", "product": "CC(=O)CC(N)[CH]S(C)(=O)=O + [H]", "bond_dissociation_enthalpy_kcal_per_mol": 100.3}
{"substituent": "trifluoromethyl", "molecule": "CC(=O)CC(N)CC(F)(F)F", "product": "CC(=O)CC(N)[CH]C(F)(F)F + [H]", "bond_dissociation_enthalpy_kcal_per_mol": 102.3}